# Bond dissociation enthalpy by substituent, computed (gas phase, 298.15 K, from a machine-learned potential, ±0.02 eV)

{"substituent": "H", "molecule": "CSN1CCCC1", "product": "CSN1C[CH]CC1 + [H]", "bond_dissociation_enthalpy_ev": 4.184}
{"substituent": "acetyl", "molecule": "CSN1CCC(C(C)=O)C1", "product": "CSN1CC[C](C(C)=O)C1 + [H]", "bond_dissociation_enthalpy_ev": 3.845}
{"substituent": "chloro", "molecule": "CSN1CCC(Cl)C1", "product": "CSN1CC[C](Cl)C1 + [H]", "bond_dissociation_enthalpy_ev": 4.194}
{"substituent": "bromo", "molecule": "CSN1CCC(Br)C1", "product": "CSN1CC[C](Br)C1 + [H]", "bond_dissociation_enthalpy_ev": 4.230}
{"substituent": "cyclopropyl", "molecule": "CSN1CCC(C2CC2)C1", "product": "CSN1CC[C](C2CC2)C1 + [H]", "bond_dissociation_enthalpy_ev": 4.084}
{"substituent": "tert-butyl", "molecule": "CSN1CCC(C(C)(C)C)C1", "product": "CSN1CC[C](C(C)(C)C)C1 + [H]", "bond_dissociation_enthalpy_ev": 4.140}
{"substituent": "carbamoyl", "molecule": "CSN1CCC(C(N)=O)C1", "product": "CSN1CC[C](C(N)=O)C1 + [H]", "bond_dissociation_enthalpy_ev": 4.004}
{"substituent": "methylsulfonyl", "molecule": "CSN1CCC(S(C)(=O)=O)C1", "product": "CSN1CC[C](S(C)(=O)=O)C1 + [H]", "bond_dissociation_enthalpy_ev": 4.235}
{"substituent": "ethynyl", "molecule": "C#CC1CCN(SC)C1", "product": "C#C[C]1CCN(SC)C1 + [H]", "bond_dissociation_enthalpy_ev": 3.720}
{"substituent": "carboxy", "molecule": "CSN1CCC(C(=O)O)C1", "product": "CSN1CC[C](C(=O)O)C1 + [H]", "bond_dissociation_enthalpy_ev": 3.858}
{"substituent": "nitro", "molecule": "CSN1CCC([N+](=O)[O-])C1", "product": "CSN1CC[C]([N+](=O)[O-])C1 + [H]", "bond_dissociation_enthalpy_ev": 4.099}
{"substituent": "methylthio", "molecule": "CSC1CCN(SC)C1", "product": "CS[C]1CCN(SC)C1 + [H]", "bond_dissociation_enthalpy_ev": 3.963}

{"substituent": "ethynyl", "molecule": "C#Cc1ccc2cccc([N+](=O)[O-])c2c1", "product": "C#Cc1ccc2[c]ccc([N+](=O)[O-])c2c1 + [H]", "bond_dissociation_enthalpy_ev": 4.928}
{"substituent": "cyclopropyl", "molecule": "O=[N+]([O-])c1cccc2ccc(C3CC3)cc12", "product": "O=[N+]([O-])c1cc[c]c2ccc(C3CC3)cc12 + [H]", "bond_dissociation_enthalpy_ev": 4.919}
{"substituent": "aminomethyl", "molecule": "NCc1ccc2cccc([N+](=O)[O-])c2c1", "product": "NCc1ccc2[c]ccc([N+](=O)[O-])c2c1 + [H]", "bond_dissociation_enthalpy_ev": 4.920}
{"substituent": "hydroxy", "molecule": "O=[N+]([O-])c1cccc2ccc(O)cc12", "product": "O=[N+]([O-])c1cc[c]c2ccc(O)cc12 + [H]", "bond_dissociation_enthalpy_ev": 4.920}
{"substituent": "bromo", "molecule": "O=[N+]([O-])c1cccc2ccc(Br)cc12", "product": "O=[N+]([O-])c1cc[c]c2ccc(Br)cc12 + [H]", "bond_dissociation_enthalpy_ev": 4.931}
{"substituent": "nitro", "molecule": "O=[N+]([O-])c1ccc2cccc([N+](=O)[O-])c2c1", "product": "O=[N+]([O-])c1ccc2[c]ccc([N+](=O)[O-])c2c1 + [H]", "bond_dissociation_enthalpy_ev": 4.942}
{"substituent": "cyano", "molecule": "N#Cc1ccc2cccc([N+](=O)[O-])c2c1", "product": "N#Cc1ccc2[c]ccc([N+](=O)[O-])c2c1 + [H]", "bond_dissociation_enthalpy_ev": 4.940}
{"substituent": "acetoxy", "molecule": "CC(=O)Oc1ccc2cccc([N+](=O)[O-])c2c1", "product": "CC(=O)Oc1ccc2[c]ccc([N+](=O)[O-])c2c1 + [H]", "bond_dissociation_enthalpy_ev": 4.927}
{"substituent": "hydroxymethyl", "molecule": "O=[N+]([O-])c1cccc2ccc(CO)cc12", "product": "O=[N+]([O-])c1cc[c]c2ccc(CO)cc12 + [H]", "bond_dissociation_enthalpy_ev": 4.925}
{"substituent": "H", "molecule": "O=[N+]([O-])c1cccc2ccccc12 (1-nitronaphthalene)", "product": "O=[N+]([O-])c1cc[c]c2ccccc12 + [H]", "bond_dissociation_enthalpy_ev": 4.923}
{"substituent": "fluoro", "molecule": "O=[N+]([O-])c1cccc2ccc(F)cc12", "product": "O=[N+]([O-])c1cc[c]c2ccc(F)cc12 + [H]", "bond_dissociation_enthalpy_ev": 4.926}
{"substituent": "ethyl", "molecule": "CCc1ccc2cccc([N+](=O)[O-])c2c1", "product": "CCc1ccc2[c]ccc([N+](=O)[O-])c2c1 + [H]", "bond_dissociation_enthalpy_ev": 4.921}

{"substituent": "2-thienyl", "molecule": "CSc1ccc(-c2cccs2)cc1", "product": "CSc1[c]cc(-c2cccs2)cc1 + [H]", "bond_dissociation_enthalpy_ev": 4.865}
{"substituent": "hydroxy", "molecule": "CSc1ccc(O)cc1", "product": "CSc1[c]cc(O)cc1 + [H]", "bond_dissociation_enthalpy_ev": 4.870}
{"substituent": "azido", "molecule": "CSc1ccc(N=[N+]=[N-])cc1", "product": "CSc1[c]cc(N=[N+]=[N-])cc1 + [H]", "bond_dissociation_enthalpy_ev": 4.875}
{"substituent": "amino", "molecule": "CSc1ccc(N)cc1", "product": "CSc1[c]cc(N)cc1 + [H]", "bond_dissociation_enthalpy_ev": 4.903}
{"substituent": "dimethoxyphosphoryloxy", "molecule": "COP(=O)(OC)Oc1ccc(SC)cc1", "product": "COP(=O)(OC)Oc1c[c]c(SC)cc1 + [H]", "bond_dissociation_enthalpy_ev": 4.871}
{"substituent": "chloro", "molecule": "CSc1ccc(Cl)cc1", "product": "CSc1[c]cc(Cl)cc1 + [H]", "bond_dissociation_enthalpy_ev": 4.834}
{"substituent": "4-aminophenyl", "molecule": "CSc1ccc(-c2ccc(N)cc2)cc1", "product": "CSc1[c]cc(-c2ccc(N)cc2)cc1 + [H]", "bond_dissociation_enthalpy_ev": 4.905}
{"substituent": "dimethylamino", "molecule": "CSc1ccc(N(C)C)cc1", "product": "CSc1[c]cc(N(C)C)cc1 + [H]", "bond_dissociation_enthalpy_ev": 4.863}
{"substituent": "methyl", "molecule": "CSc1ccc(C)cc1", "product": "CSc1[c]cc(C)cc1 + [H]", "bond_dissociation_enthalpy_ev": 4.826}
{"substituent": "methoxy", "molecule": "COc1ccc(SC)cc1", "product": "COc1c[c]c(SC)cc1 + [H]", "bond_dissociation_enthalpy_ev": 4.856}
{"substituent": "cyclopropyl", "molecule": "CSc1ccc(C2CC2)cc1", "product": "CSc1[c]cc(C2CC2)cc1 + [H]", "bond_dissociation_enthalpy_ev": 4.829}
{"substituent": "dimethylphosphoryl", "molecule": "CSc1ccc(P(C)(C)=O)cc1", "product": "CSc1[c]cc(P(C)(C)=O)cc1 + [H]", "bond_dissociation_enthalpy_ev": 4.861}